**Electron affinities of radicals, calculated (gas phase, 298.15 K, machine-learned potential, ±0.5 kcal/mol)**

| radical | anion | electron affinity (kcal/mol) |
| --- | --- | --- |
| [CH2]S(=O)(=O)C=C=C | C=C=CS([CH2-])(=O)=O | 54.8 |
| N#C[C](N)CC1CCC1 | N#C[C-](N)CC1CCC1 | 22.0 |
| N#CC([NH])CC1CCC1 | N#CC([NH-])CC1CCC1 | 39.5 |
| COCS[CH]C=O | COCS[CH-]C=O | 49.5 |